Reaction enthalpies from bond strengths, calculated (isolated molecules, 298.15 K, bond dissociation enthalpies in kJ/mol, ±2 kJ/mol)

C1CC(C2CN2)C1 + chloromethane, CCl → methylcyclobutane, CC1CCC1 + ClC1CN1; broken C-C in C1CC(C2CN2)C1 406.4, C-Cl in chloromethane, CCl 349.7; formed C-C in methylcyclobutane, CC1CCC1 378.5, C-Cl in ClC1CN1 375.3; ΔH 756.1 - 753.8 = 2.3 kJ/mol